**Bond dissociation enthalpies (calculated, isolated molecules, 298.15 K, from a machine-learned potential, ±0.6 kcal/mol)**

**CSc1ccc2nc(CO)[nH]c2c1**

bond,radicals formed,bond dissociation enthalpy (kcal/mol)
C-S,[CH3] + OCc1nc2ccc([S])cc2[nH]1,64.7
C-S,C[S] + OCc1nc2cc[c]cc2[nH]1,86.2
C-C,CSc1ccc2n[c][nH]c2c1 + [CH2]O,106.0
C-O,[CH2]c1nc2ccc(SC)cc2[nH]1 + [OH],82.2
C-H,[CH2]Sc1ccc2nc(CO)[nH]c2c1 + [H],93.3
C-H,CSc1[c]cc2nc(CO)[nH]c2c1 + [H],112.6
C-H,CSc1c[c]c2nc(CO)[nH]c2c1 + [H],114.3
C-H,CSc1ccc2nc([CH]O)[nH]c2c1 + [H],81.4
O-H,CSc1ccc2nc(C[O])[nH]c2c1 + [H],104.8
N-H,CSc1ccc2c(c1)[N]C(CO)=N2 + [H],94.0
C-H,CSc1[c]c2[nH]c(CO)nc2cc1 + [H],113.1

**CSc1ccc2nc(Cc3ccccc3)[nH]c2c1**

bond,radicals formed,bond dissociation enthalpy (kcal/mol)
C-S,[CH3] + [S]c1ccc2nc(Cc3ccccc3)[nH]c2c1,64.7
C-S,C[S] + [c]1ccc2nc(Cc3ccccc3)[nH]c2c1,86.3
C-C,CSc1ccc2n[c][nH]c2c1 + [CH2]c1ccccc1,98.3
C-C,[CH2]c1nc2ccc(SC)cc2[nH]1 + [c]1ccccc1,92.1
C-H,[CH2]Sc1ccc2nc(Cc3ccccc3)[nH]c2c1 + [H],93.3
C-H,CSc1[c]cc2nc(Cc3ccccc3)[nH]c2c1 + [H],112.6
C-H,CSc1c[c]c2nc(Cc3ccccc3)[nH]c2c1 + [H],114.3
C-H,CSc1ccc2nc([CH]c3ccccc3)[nH]c2c1 + [H],82.4
C-H,CSc1ccc2nc(Cc3[c]cccc3)[nH]c2c1 + [H],112.7
C-H,CSc1ccc2nc(Cc3c[c]ccc3)[nH]c2c1 + [H],112.7
C-H,CSc1ccc2nc(Cc3cc[c]cc3)[nH]c2c1 + [H],113.0
N-H,CSc1ccc2c(c1)[N]C(Cc1ccccc1)=N2 + [H],94.8
C-H,CSc1[c]c2[nH]c(Cc3ccccc3)nc2cc1 + [H],113.0

**CSc1ccc2nc(Cl)[nH]c2c1**

bond,radicals formed,bond dissociation enthalpy (kcal/mol)
C-S,[CH3] + [S]c1ccc2nc(Cl)[nH]c2c1,65.4
C-S,C[S] + Clc1nc2cc[c]cc2[nH]1,86.0
C-Cl,CSc1ccc2n[c][nH]c2c1 + [Cl],98.7
C-H,[CH2]Sc1ccc2nc(Cl)[nH]c2c1 + [H],93.2
C-H,CSc1[c]cc2nc(Cl)[nH]c2c1 + [H],112.3
C-H,CSc1c[c]c2nc(Cl)[nH]c2c1 + [H],114.7
N-H,CSc1ccc2c(c1)[N]C(Cl)=N2 + [H],92.2
C-H,CSc1[c]c2[nH]c(Cl)nc2cc1 + [H],113.0

**CSc1ccc2nc(F)[nH]c2c1**

bond,radicals formed,bond dissociation enthalpy (kcal/mol)
C-S,[CH3] + Fc1nc2ccc([S])cc2[nH]1,65.3
C-S,C[S] + Fc1nc2cc[c]cc2[nH]1,86.0
C-F,CSc1ccc2n[c][nH]c2c1 + [F],129.9
C-H,[CH2]Sc1ccc2nc(F)[nH]c2c1 + [H],93.2
C-H,CSc1[c]cc2nc(F)[nH]c2c1 + [H],112.4
C-H,CSc1c[c]c2nc(F)[nH]c2c1 + [H],114.7
N-H,CSc1ccc2c(c1)[N]C(F)=N2 + [H],88.9
C-H,CSc1[c]c2[nH]c(F)nc2cc1 + [H],114.5

**CSc1ccc2nc(N(C)C)[nH]c2c1**

bond,radicals formed,bond dissociation enthalpy (kcal/mol)
C-S,[CH3] + CN(C)c1nc2ccc([S])cc2[nH]1,63.1
C-S,C[S] + CN(C)c1nc2cc[c]cc2[nH]1,86.4
C-N,CSc1ccc2n[c][nH]c2c1 + C[N]C,104.5
C-N,C[N]c1nc2ccc(SC)cc2[nH]1 + [CH3],66.4
C-H,[CH2]Sc1ccc2nc(N(C)C)[nH]c2c1 + [H],93.2
C-H,CSc1[c]cc2nc(N(C)C)[nH]c2c1 + [H],112.6
C-H,CSc1c[c]c2nc(N(C)C)[nH]c2c1 + [H],114.3
C-H,[CH2]N(C)c1nc2ccc(SC)cc2[nH]1 + [H],91.3
N-H,CSc1ccc2c(c1)[N]C(N(C)C)=N2 + [H],82.0
C-H,CSc1[c]c2[nH]c(N(C)C)nc2cc1 + [H],113.9

**CSc1ccc2nc(NC(C)=O)[nH]c2c1**

bond,radicals formed,bond dissociation enthalpy (kcal/mol)
C-S,[CH3] + CC(=O)Nc1nc2ccc([S])cc2[nH]1,64.3
C-S,C[S] + CC(=O)Nc1nc2cc[c]cc2[nH]1,86.1
C-N,CSc1ccc2n[c][nH]c2c1 + CC([NH])=O,121.5
C-N,CSc1ccc2nc([NH])[nH]c2c1 + C[C]=O,80.9
C-C,CSc1ccc2nc(N[C]=O)[nH]c2c1 + [CH3],91.7
C-H,[CH2]Sc1ccc2nc(NC(C)=O)[nH]c2c1 + [H],93.2
C-H,CSc1[c]cc2nc(NC(C)=O)[nH]c2c1 + [H],112.5
C-H,CSc1c[c]c2nc(NC(C)=O)[nH]c2c1 + [H],114.3
N-H,CSc1ccc2nc([N]C(C)=O)[nH]c2c1 + [H],92.1
C-H,[CH2]C(=O)Nc1nc2ccc(SC)cc2[nH]1 + [H],97.8
N-H,CSc1ccc2c(c1)[N]C(NC(C)=O)=N2 + [H],90.8
C-H,CSc1[c]c2[nH]c(NC(C)=O)nc2cc1 + [H],113.2

**CSc1ccc2nc(O)[nH]c2c1**

bond,radicals formed,bond dissociation enthalpy (kcal/mol)
C-S,[CH3] + Oc1nc2ccc([S])cc2[nH]1,64.4
C-S,C[S] + Oc1nc2cc[c]cc2[nH]1,86.2
C-O,CSc1ccc2n[c][nH]c2c1 + [OH],120.9
C-H,[CH2]Sc1ccc2nc(O)[nH]c2c1 + [H],93.4
C-H,CSc1[c]cc2nc(O)[nH]c2c1 + [H],112.5
C-H,CSc1c[c]c2nc(O)[nH]c2c1 + [H],114.4
O-H,CSc1ccc2nc([O])[nH]c2c1 + [H],77.8
N-H,CSc1ccc2c(c1)[N]C(O)=N2 + [H],89.1
C-H,CSc1[c]c2[nH]c(O)nc2cc1 + [H],114.3

**CSc1ccc2nc(S(C)(=O)=O)[nH]c2c1**

bond,radicals formed,bond dissociation enthalpy (kcal/mol)
C-S,[CH3] + CS(=O)(=O)c1nc2ccc([S])cc2[nH]1,67.0
C-S,C[S] + CS(=O)(=O)c1nc2cc[c]cc2[nH]1,86.8
C-S,CSc1ccc2n[c][nH]c2c1 + C[S](=O)=O,84.1
C-S,CSc1ccc2nc([S](=O)=O)[nH]c2c1 + [CH3],74.2
C-H,[CH2]Sc1ccc2nc(S(C)(=O)=O)[nH]c2c1 + [H],94.0
C-H,CSc1[c]cc2nc(S(C)(=O)=O)[nH]c2c1 + [H],113.1
C-H,CSc1c[c]c2nc(S(C)(=O)=O)[nH]c2c1 + [H],114.9
C-H,[CH2]S(=O)(=O)c1nc2ccc(SC)cc2[nH]1 + [H],104.7
N-H,CSc1ccc2c(c1)[N]C(S(C)(=O)=O)=N2 + [H],97.5
C-H,CSc1[c]c2[nH]c(S(C)(=O)=O)nc2cc1 + [H],113.7